Computed geometry and vibrations of OCC[P@H]CCl, C3H8ClOP (gas phase, Å, at the energy minimum)

14
C3H8ClOP
O 0.2971 1.4182 -1.1523
C -0.8038 1.4556 -0.2559
C -1.0634 0.1099 0.4002
P 0.3650 -0.4830 1.4053
C 1.5542 -1.0840 0.1350
Cl 0.8601 -2.0218 -1.2288
H 0.1198 0.7451 -1.8145
H -0.5445 2.2018 0.4933
H -1.7066 1.7951 -0.7707
H -1.3406 -0.6320 -0.3504
H -1.9028 0.2048 1.0931
H -0.1757 -1.7464 1.7285
H 2.0618 -0.2314 -0.3032
H 2.2793 -1.7320 0.6203

Vibrational wavenumbers, cm⁻¹: 61, 101, 183, 186, 267, 311, 358, 464, 621, 659, 706, 763, 803, 873, 949, 961, 1013, 1108, 1138, 1182, 1237, 1260, 1321, 1384, 1426, 1442, 1458, 1520, 2412, 3022, 3042, 3089, 3095, 3106, 3170, 3817
Zero-point energy: 290 kJ/mol
Entropy at 298.15 K (vibrations below 60 cm^-1 counted as 60): 370.0 J/(mol K)
Rotational constants (GHz): 2.782, 1.656, 1.260